**Reaction thermochemistry (computed, gas phase, 298.15 K, ±3 kJ/mol)**

reaction,type,heat of reaction (kJ/mol)
CN1CCC2CCCC21 + ClCl ⇌ CN1CC(Cl)C2CCCC21 + Cl,chlorination of a saturated carbon,-129.9
CN1CCC2CCCC21 + ClCl ⇌ CN1CCC2(Cl)CCCC12 + Cl,chlorination of a saturated carbon,-136.3
CN1CCCC([N+](=O)[O-])C1(C)C=NO + [H][H] ⇌ CN1CCCC([N+](=O)[O-])C1(C)CNO,hydrogenation of the C=N bond,-48.6
CN1CCCC([N+](=O)[O-])C1(C)C=NO + C ⇌ C=NO + CN1CCCC([N+](=O)[O-])C1(C)C,exchange of groups with methane,27.5
CN1CCCC([N+](=O)[O-])C1(C)C=NO + ClCl ⇌ CN1C(Cl)CCC([N+](=O)[O-])C1(C)C=NO + Cl,chlorination of a saturated carbon,-143.8
CN1CCCC([N+](=O)[O-])C1(C)C=NO + ClCl ⇌ CN1CCC(Cl)C([N+](=O)[O-])C1(C)C=NO + Cl,chlorination of a saturated carbon,-122.4